Computed conformers (isolated molecules, atoms numbered as in the SMILES, hydrogens last, machine-learned potential, ±0.4 kJ/mol)

C=C[C@@H](CC(C)=O)C[C@H](C=C)CCO:

{"conformer": "1", "shape": "C1-C2-C3-C4 -12°; C2-C3-C4-C5 -166°; C3-C4-C5-C6 -168°; C2-C3-C8-C9 57°; C3-C8-C9-C10 -180°", "energy_above_the_lowest_kj_per_mol": 0.0}
{"conformer": "2", "shape": "C1-C2-C3-C4 116°; C2-C3-C4-C5 -169°; C3-C4-C5-C6 -170°; C2-C3-C8-C9 102°; C3-C8-C9-C10 -58°", "energy_above_the_lowest_kj_per_mol": 3.1}
{"conformer": "3", "shape": "C1-C2-C3-C4 -116°; C2-C3-C4-C5 62°; C3-C4-C5-C6 -108°; C2-C3-C8-C9 167°; C3-C8-C9-C10 -71°", "energy_above_the_lowest_kj_per_mol": 5.1}
{"conformer": "4", "shape": "C1-C2-C3-C4 114°; C2-C3-C4-C5 68°; C3-C4-C5-C6 171°; C2-C3-C8-C9 177°; C3-C8-C9-C10 81°", "energy_above_the_lowest_kj_per_mol": 5.9}
{"conformer": "5", "shape": "C1-C2-C3-C4 119°; C2-C3-C4-C5 -167°; C3-C4-C5-C6 -169°; C2-C3-C8-C9 68°; C3-C8-C9-C10 -150°", "energy_above_the_lowest_kj_per_mol": 6.2}

C=C[C@H](CCO)C[C@H](C=C)OC:

{"conformer": "1", "shape": "C1-C2-C3-C4 -116°; C2-C3-C4-C5 169°; C3-C4-C5-O6 -59°; C4-C5-O6-H21 -60°; C2-C3-C7-C8 -64°", "energy_above_the_lowest_kj_per_mol": 0.0}
{"conformer": "2", "shape": "C1-C2-C3-C4 -123°; C2-C3-C4-C5 50°; C3-C4-C5-O6 57°; C4-C5-O6-H21 -74°; C2-C3-C7-C8 -175°", "energy_above_the_lowest_kj_per_mol": 0.5}
{"conformer": "3", "shape": "C1-C2-C3-C4 125°; C2-C3-C4-C5 -66°; C3-C4-C5-O6 -77°; C4-C5-O6-H21 177°; C2-C3-C7-C8 -178°", "energy_above_the_lowest_kj_per_mol": 2.0}
{"conformer": "4", "shape": "C1-C2-C3-C4 -6°; C2-C3-C4-C5 -71°; C3-C4-C5-O6 -85°; C4-C5-O6-H21 176°; C2-C3-C7-C8 -171°", "energy_above_the_lowest_kj_per_mol": 5.5}
{"conformer": "5", "shape": "C1-C2-C3-C4 -118°; C2-C3-C4-C5 64°; C3-C4-C5-O6 175°; C4-C5-O6-H21 66°; C2-C3-C7-C8 -64°", "energy_above_the_lowest_kj_per_mol": 7.6}

C=C[C@H](CCO)C[C@@H](C=C)S(C)(=O)=O:

{"conformer": "1", "shape": "C1-C2-C3-C4 -123°; C2-C3-C4-C5 170°; C3-C4-C5-O6 -59°; C4-C5-O6-H23 76°; C2-C3-C7-C8 -78°; hydrogen bond O6-H···O14 2.02 Å", "energy_above_the_lowest_kj_per_mol": 0.0}
{"conformer": "2", "shape": "C1-C2-C3-C4 -114°; C2-C3-C4-C5 171°; C3-C4-C5-O6 -56°; C4-C5-O6-H23 85°; C2-C3-C7-C8 -72°; hydrogen bond O6-H···O13 2.01 Å", "energy_above_the_lowest_kj_per_mol": 7.1}
{"conformer": "3", "shape": "C1-C2-C3-C4 -121°; C2-C3-C4-C5 58°; C3-C4-C5-O6 179°; C4-C5-O6-H23 -61°; C2-C3-C7-C8 -177°", "energy_above_the_lowest_kj_per_mol": 8.1}
{"conformer": "4", "shape": "C1-C2-C3-C4 124°; C2-C3-C4-C5 -71°; C3-C4-C5-O6 -180°; C4-C5-O6-H23 -64°; C2-C3-C7-C8 -179°", "energy_above_the_lowest_kj_per_mol": 9.2}
{"conformer": "5", "shape": "C1-C2-C3-C4 -120°; C2-C3-C4-C5 -62°; C3-C4-C5-O6 -179°; C4-C5-O6-H23 -58°; C2-C3-C7-C8 -60°", "energy_above_the_lowest_kj_per_mol": 12.7}

C=C[C@H](CCO)C[C@H](C=C)[N+](=O)[O-]:

{"conformer": "1", "shape": "C1-C2-C3-C4 -112°; C2-C3-C4-C5 66°; C3-C4-C5-O6 60°; C4-C5-O6-H22 69°; C2-C3-C7-C8 -62°", "energy_above_the_lowest_kj_per_mol": 0.0}
{"conformer": "2", "shape": "C1-C2-C3-C4 -119°; C2-C3-C4-C5 64°; C3-C4-C5-O6 63°; C4-C5-O6-H22 -175°; C2-C3-C7-C8 -62°", "energy_above_the_lowest_kj_per_mol": 5.6}
{"conformer": "3", "shape": "C1-C2-C3-C4 -118°; C2-C3-C4-C5 180°; C3-C4-C5-O6 -51°; C4-C5-O6-H22 -66°; C2-C3-C7-C8 -63°", "energy_above_the_lowest_kj_per_mol": 5.9}
{"conformer": "4", "shape": "C1-C2-C3-C4 -126°; C2-C3-C4-C5 177°; C3-C4-C5-O6 -54°; C4-C5-O6-H22 -67°; C2-C3-C7-C8 48°", "energy_above_the_lowest_kj_per_mol": 7.2}
{"conformer": "5", "shape": "C1-C2-C3-C4 -123°; C2-C3-C4-C5 60°; C3-C4-C5-O6 175°; C4-C5-O6-H22 175°; C2-C3-C7-C8 -62°", "energy_above_the_lowest_kj_per_mol": 9.6}

C=C[C@H](CCO)C[C@@H](C=C)[N+](=O)[O-]:

{"conformer": "1", "shape": "C1-C2-C3-C4 -123°; C2-C3-C4-C5 175°; C3-C4-C5-O6 -55°; C4-C5-O6-H22 80°; C2-C3-C7-C8 -74°; hydrogen bond O6-H···O13 2.28 Å", "energy_above_the_lowest_kj_per_mol": 0.0}
{"conformer": "2", "shape": "C1-C2-C3-C4 -128°; C2-C3-C4-C5 62°; C3-C4-C5-O6 179°; C4-C5-O6-H22 178°; C2-C3-C7-C8 -63°", "energy_above_the_lowest_kj_per_mol": 2.6}
{"conformer": "3", "shape": "C1-C2-C3-C4 -123°; C2-C3-C4-C5 63°; C3-C4-C5-O6 62°; C4-C5-O6-H22 -176°; C2-C3-C7-C8 -62°", "energy_above_the_lowest_kj_per_mol": 6.3}
{"conformer": "4", "shape": "C1-C2-C3-C4 -131°; C2-C3-C4-C5 55°; C3-C4-C5-O6 -82°; C4-C5-O6-H22 168°; C2-C3-C7-C8 -66°", "energy_above_the_lowest_kj_per_mol": 6.9}
{"conformer": "5", "shape": "C1-C2-C3-C4 9°; C2-C3-C4-C5 171°; C3-C4-C5-O6 -55°; C4-C5-O6-H22 83°; C2-C3-C7-C8 -74°; hydrogen bond O6-H···O13 2.24 Å", "energy_above_the_lowest_kj_per_mol": 7.5}

C=C[C@H](CCO)C[C@H](C=C)c1ccc(Cl)cc1:

{"conformer": "1", "shape": "C1-C2-C3-C4 -120°; C2-C3-C4-C5 65°; C3-C4-C5-O6 62°; C4-C5-O6-H26 -177°; C2-C3-C7-C8 -68°", "energy_above_the_lowest_kj_per_mol": 0.0}
{"conformer": "2", "shape": "C1-C2-C3-C4 -114°; C2-C3-C4-C5 66°; C3-C4-C5-O6 61°; C4-C5-O6-H26 66°; C2-C3-C7-C8 -64°", "energy_above_the_lowest_kj_per_mol": 0.4}
{"conformer": "3", "shape": "C1-C2-C3-C4 -119°; C2-C3-C4-C5 178°; C3-C4-C5-O6 -51°; C4-C5-O6-H26 -61°; C2-C3-C7-C8 -63°", "energy_above_the_lowest_kj_per_mol": 0.9}
{"conformer": "4", "shape": "C1-C2-C3-C4 -114°; C2-C3-C4-C5 66°; C3-C4-C5-O6 58°; C4-C5-O6-H26 52°; C2-C3-C7-C8 -178°", "energy_above_the_lowest_kj_per_mol": 2.1}
{"conformer": "5", "shape": "C1-C2-C3-C4 -109°; C2-C3-C4-C5 65°; C3-C4-C5-O6 62°; C4-C5-O6-H26 -177°; C2-C3-C7-C8 -65°", "energy_above_the_lowest_kj_per_mol": 4.0}